Reaction thermochemistry (calculated, gas phase, 298.15 K, machine-learned potential, ±0.03 eV)

{"reaction": "CC(C)(C)C1CCC(=O)C(S(C)(=O)=O)C1 + C -> CC + CC(C)C1CCC(=O)C(S(C)(=O)=O)C1", "reaction_enthalpy_ev": 0.173, "delta_g_ev": 0.104}
{"reaction": "CC(C)(C)C1CCC(=O)C([N+](=O)[O-])C1 + 3 [H][H] -> CC(C)(C)C1CCC(=O)C(N)C1 + 2 O", "reaction_enthalpy_ev": -4.654, "delta_g_ev": -4.537}